# Conformers (calculated, isolated molecules, atoms numbered as in the SMILES, hydrogens last, from a machine-learned potential, ±0.4 kJ/mol)

## C[C@@]1(N(C[C@@H](O)N(O)CN)c2cnc(F)nc2)CO1

conformer	shape	energy above the lowest (kJ/mol)
1	C1-C2-N3-C4 -77°; C2-N3-C4-C5 -109°; N3-C4-C5-O6 62°; C4-C5-O6-H26 -11°; C4-C5-N7-O8 -67°; hydrogen bond O6-H···O19 1.89 Å; hydrogen bond O8-H···O6 2.20 Å	0.0
2	C1-C2-N3-C4 -90°; C2-N3-C4-C5 -104°; N3-C4-C5-O6 47°; C4-C5-O6-H26 31°; C4-C5-N7-O8 -67°; hydrogen bond O6-H···O19 1.96 Å; hydrogen bond N10-H···O6 2.29 Å	1.8
3	C1-C2-N3-C4 87°; C2-N3-C4-C5 126°; N3-C4-C5-O6 -41°; C4-C5-O6-H26 43°; C4-C5-N7-O8 66°; hydrogen bond O8-H···N10 2.06 Å	2.8
4	C1-C2-N3-C4 -93°; C2-N3-C4-C5 -104°; N3-C4-C5-O6 49°; C4-C5-O6-H26 36°; C4-C5-N7-O8 -70°; hydrogen bond O6-H···O19 2.06 Å	5.9
5	C1-C2-N3-C4 73°; C2-N3-C4-C5 75°; N3-C4-C5-O6 46°; C4-C5-O6-H26 -23°; C4-C5-N7-O8 -67°	10.0

## C[C@@]1(N(N)C(N)=O)N[C@@H](NO)N[C@@H]1/C(F)=N\c1nnn[nH]1

conformer	shape	energy above the lowest (kJ/mol)
1	C1-C2-N3-N4 97°; C2-N3-N4-H25 55°; C2-N3-C5-N6 167°; N3-C5-N6-H27 166°; N8-C9-N10-O11 43°; hydrogen bond N8-H···O11 2.17 Å; hydrogen bond N21-H···O7 1.85 Å	0.0
2	C1-C2-N3-N4 99°; C2-N3-N4-H25 55°; C2-N3-C5-N6 168°; N3-C5-N6-H27 12°; N8-C9-N10-O11 71°; hydrogen bond O11-H···N12 2.13 Å; hydrogen bond N21-H···O7 1.84 Å	1.9
3	C1-C2-N3-N4 98°; C2-N3-N4-H25 78°; C2-N3-C5-N6 163°; N3-C5-N6-H27 164°; N8-C9-N10-O11 -171°; hydrogen bond N4-H···N18 2.20 Å; hydrogen bond N8-H···N18 2.16 Å	17.1
4	C1-C2-N3-N4 80°; C2-N3-N4-H25 -37°; C2-N3-C5-N6 168°; N3-C5-N6-H27 -168°; N8-C9-N10-O11 -170°; hydrogen bond N8-H···N18 2.02 Å	21.6
5	C1-C2-N3-N4 77°; C2-N3-N4-H25 83°; C2-N3-C5-N6 168°; N3-C5-N6-H27 -21°; N8-C9-N10-O11 71°; hydrogen bond N8-H···N18 2.15 Å; hydrogen bond N12-H···O11 2.21 Å	23.3

## C[C@@]1(N(N)C(N)=O)N[C@@H](NO)N[C@H]1/C(F)=N/c1nnn[nH]1

conformer	shape	energy above the lowest (kJ/mol)
1	C1-C2-N3-N4 79°; C2-N3-N4-H25 57°; C2-N3-C5-N6 162°; N3-C5-N6-H27 165°; N8-C9-N10-O11 70°	0.0
2	C1-C2-N3-N4 75°; C2-N3-N4-H25 77°; C2-N3-C5-N6 161°; N3-C5-N6-H27 176°; N8-C9-N10-O11 -161°; hydrogen bond N21-H···O7 2.20 Å	13.2
3	C1-C2-N3-N4 79°; C2-N3-N4-H25 56°; C2-N3-C5-N6 162°; N3-C5-N6-H27 11°; N8-C9-N10-O11 52°	14.3